Geometry and vibrations of NC(=O)Cc1ccco1, C6H7NO2 (computed, gas phase, Å, at the energy minimum)

Vibrational wavenumbers, cm⁻¹: 30, 66, 126, 258, 295, 317, 393, 509, 569, 609, 646, 671, 744, 783, 822, 876, 882, 900, 922, 962, 1031, 1091, 1116, 1173, 1193, 1240, 1286, 1328, 1377, 1422, 1459, 1554, 1631, 1650, 1769, 3055, 3144, 3261, 3271, 3295, 3601, 3741
Zero-point energy: 78.7 kcal/mol
Entropy at 298.15 K (vibrations below 60 cm^-1 counted as 60): 378.4 J/(mol K)
Rotational constants (GHz): 4.311, 1.027, 0.912

16
NC(=O)Cc1ccco1
N -1.290 -1.157 -1.503
C -0.808 -1.923 -0.495
O -1.294 -2.992 -0.185
C 0.429 -1.382 0.216
C 0.481 0.089 0.403
C 0.334 0.892 1.485
C 0.479 2.240 1.019
C 0.701 2.154 -0.312
O 0.708 0.849 -0.712
H -0.870 -0.278 -1.743
H -2.085 -1.494 -2.013
H 1.299 -1.715 -0.354
H 0.464 -1.870 1.186
H 0.147 0.562 2.492
H 0.430 3.143 1.599
H 0.874 2.882 -1.083